## Calculated proton affinities (isolated molecules, 298.15 K, machine-learned potential, ±0.5 kcal/mol)

### O=C(O)CC1OC1B(O)O

| ion formed | atom | proton affinity (kcal/mol) |
| --- | --- | --- |
| O=C(O)CC1[OH+]C1B(O)O | O | 204.5 |
| OB(O)C1OC1CC(O)=[OH+] | O | 201.5 |
| O=C(O)CC1OC1B(O)[OH2+] | O | 185.2 |

### O=C(O)CC=CC=Nc1ccc([N+](=O)[O-])cc1

| ion formed | atom | proton affinity (kcal/mol) |
| --- | --- | --- |
| O=C(O)CC=CC=[NH+]c1ccc([N+](=O)[O-])cc1 | N | 221.4 |

### O=S(=O)(O)OCOc1ccccc1

| ion formed | atom | proton affinity (kcal/mol) |
| --- | --- | --- |
| O=S(O)(=[OH+])OCOc1ccccc1 | O | 186.0 |
| O=S(=O)(O)OC[OH+]c1ccccc1 | O | 184.8 |
| O=S(=O)([OH2+])OCOc1ccccc1 | O | 170.6 |

### NC1COC2SCCC12

| ion formed | atom | proton affinity (kcal/mol) |
| --- | --- | --- |
| [NH3+]C1COC2SCCC12 | N | 219.5 |
| NC1COC2[SH+]CCC12 | S | 208.2 |
| NC1C[OH+]C2SCCC12 | O | 201.4 |

### CC(C)COC(=O)C(O)Cl

| ion formed | atom | proton affinity (kcal/mol) |
| --- | --- | --- |
| CC(C)COC(=[OH+])C(O)Cl | O | 195.3 |
| CC(C)C[OH+]C(=O)C(O)Cl | O | 177.8 |

### COC(=O)N1CC(S)CC1=O

| ion formed | atom | proton affinity (kcal/mol) |
| --- | --- | --- |
| COC(=O)N1CC(S)CC1=[OH+] | O | 214.3 |
| COC(=[OH+])N1CC(S)CC1=O | O | 213.9 |
| COC(=O)N1CC([SH2+])CC1=O | S | 183.9 |

### c1cc(C2CO2)no1

| ion formed | atom | proton affinity (kcal/mol) |
| --- | --- | --- |
| c1cc(C2CO2)[nH+]o1 | N | 206.3 |
| c1cc(C2C[OH+]2)no1 | O | 190.6 |

### CS(=O)(=O)CC=CCc1ccccc1

| ion formed | atom | proton affinity (kcal/mol) |
| --- | --- | --- |
| CS(=O)(=[OH+])CC=CCc1ccccc1 | O | 203.8 |

### N#CC=C=CCc1ccccc1

| ion formed | atom | proton affinity (kcal/mol) |
| --- | --- | --- |
| [NH+]#CC=C=CCc1ccccc1 | N | 195.1 |

### CC(C)c1cccc(C(=O)CC(=O)O)c1

| ion formed | atom | proton affinity (kcal/mol) |
| --- | --- | --- |
| CC(C)c1cccc(C(=[OH+])CC(=O)O)c1 | O | 214.4 |